## Acidities of NC(=O)CC(=O)C=CCF (computed, gas phase, 298.15 K, ±0.5 kcal/mol)

ion formed	atom	deprotonation enthalpy (kcal/mol)
NC(=O)[CH-]C(=O)C=CCF	C	332.8
[NH-]C(=O)CC(=O)C=CCF	N	351.0